# Enthalpies of isomers, computed (isolated molecules, 298.15 K)

## C15H22N3O3P (±4 kJ/mol)

isomer: ΔH relative to the lowest isomer listed (kJ/mol)
CP(C)c1cc(OC#C[C@@H]2CCCC[C@H]2CN)nn1C(=O)O: 0.0
COCc1cc2ncnnc2c(CCO)c1[P@@](C)CCCO: 18.6

## C11H19NO2S (±1 kJ/mol)

CC[C@@]12CCC[C@@H]([N+](=O)[O-])[C@@H]1CCCS2: 0.0
CC[C@@]12CCC[C@H]([N+](=O)[O-])[C@H]1CCCS2: 3.1
CC[C@@]12CCC[C@H]([N+](=O)[O-])[C@@H]1CCCS2: 9.7
CC[C@@]12CCC[C@@H]([N+](=O)[O-])[C@H]1CCCS2: 17.2